Bond lengths and angles (calculated, gas phase, atoms numbered as in the SMILES, hydrogens last):

CC(=O)N/C=C/CCN:

bond	length (Å)
C1-C2	1.508
C2=O3	1.215
C2-N4	1.371
N4-C5	1.395
C5=C6	1.335
C6-C7	1.495
C7-C8	1.534
C8-N9	1.456
C1-H10	1.085
C1-H11	1.088
C1-H12	1.089
N4-H13	1.004
C5-H14	1.080
C6-H15	1.087
C7-H16	1.092
C7-H17	1.094
C8-H18	1.090
C8-H19	1.092
N9-H20	1.013
N9-H21	1.012

angle	value (degrees)
C1-C2-O3	122.9
C1-C2-N4	114.8
O3-C2-N4	122.3
C2-N4-C5	122.6
N4-C5-C6	124.1
C5-C6-C7	123.4
C6-C7-C8	112.2
C7-C8-N9	115.4

CC(=O)N/C=C\CCN:

bond	length (Å)
C1-C2	1.508
C2=O3	1.215
C2-N4	1.371
N4-C5	1.394
C5=C6	1.339
C6-C7	1.502
C7-C8	1.526
C8-N9	1.467
C1-H10	1.085
C1-H11	1.088
C1-H12	1.090
N4-H13	1.010
C5-H14	1.080
C6-H15	1.081
C7-H16	1.093
C7-H17	1.091
C8-H18	1.090
C8-H19	1.095
N9-H20	1.011
N9-H21	1.013

angle	value (degrees)
C1-C2-O3	122.8
C1-C2-N4	114.5
O3-C2-N4	122.6
C2-N4-C5	122.0
N4-C5-C6	123.7
C5-C6-C7	124.5
C6-C7-C8	113.9
C7-C8-N9	109.9